## Calculated enthalpies of homolysis of CC(Oc1cnc(C(=O)O)c(CP(C)C)c1CO)OC(F)(F)F (gas phase, 298.15 K, from a machine-learned potential, ±3 kJ/mol)

bond  radicals formed                                                        enthalpy of homolysis (kJ/mol)
C-C   methyl radical ([CH3]) + CP(C)Cc1c(C(=O)O)ncc(O[CH]OC(F)(F)F)c1CO      394.7
C-O   C[CH]OC(F)(F)F + CP(C)Cc1c(C(=O)O)ncc([O])c1CO                         290.1
C-O   CC([O])OC(F)(F)F + CP(C)Cc1c(CO)[c]cnc1C(=O)O                          417.6
C-C   CC(Oc1cn[c]c(CP(C)C)c1CO)OC(F)(F)F + O=[C]O                            423.6
C-O   CC(Oc1cnc([C]=O)c(CP(C)C)c1CO)OC(F)(F)F + hydroxyl radical ([OH])      468.3
C-C   CC(Oc1cnc(C(=O)O)[c]c1CO)OC(F)(F)F + [CH2]P(C)C                        418.2
C-P   [CH2]c1c(C(=O)O)ncc(OC(C)OC(F)(F)F)c1CO + C[P]C                        266.4
C-P   C[P]Cc1c(C(=O)O)ncc(OC(C)OC(F)(F)F)c1CO + methyl radical ([CH3])       300.8
C-C   CC(Oc1[c]c(CP(C)C)c(C(=O)O)nc1)OC(F)(F)F + [CH2]O                      407.4
C-O   [CH2]c1c(OC(C)OC(F)(F)F)cnc(C(=O)O)c1CP(C)C + hydroxyl radical ([OH])  342.5
C-O   C[CH]Oc1cnc(C(=O)O)c(CP(C)C)c1CO + [O]C(F)(F)F                         417.6
C-O   CC([O])Oc1cnc(C(=O)O)c(CP(C)C)c1CO + F[C](F)F                          426.6
C-F   CC(O[C](F)F)Oc1cnc(C(=O)O)c(CP(C)C)c1CO + fluorine atom ([F])          536.7
C-H   [CH2]C(Oc1cnc(C(=O)O)c(CP(C)C)c1CO)OC(F)(F)F + hydrogen atom ([H])     435.6
C-H   C[C](Oc1cnc(C(=O)O)c(CP(C)C)c1CO)OC(F)(F)F + hydrogen atom ([H])       412.1
C-H   CC(Oc1[c]nc(C(=O)O)c(CP(C)C)c1CO)OC(F)(F)F + hydrogen atom ([H])       446.4
O-H   CC(Oc1cnc(C([O])=O)c(CP(C)C)c1CO)OC(F)(F)F + hydrogen atom ([H])       468.0
C-H   CC(Oc1cnc(C(=O)O)c([CH]P(C)C)c1CO)OC(F)(F)F + hydrogen atom ([H])      398.9
C-H   [CH2]P(C)Cc1c(C(=O)O)ncc(OC(C)OC(F)(F)F)c1CO + hydrogen atom ([H])     401.3
C-H   CC(Oc1cnc(C(=O)O)c(CP(C)C)c1[CH]O)OC(F)(F)F + hydrogen atom ([H])      341.8
O-H   CC(Oc1cnc(C(=O)O)c(CP(C)C)c1C[O])OC(F)(F)F + hydrogen atom ([H])       445.3